**Enthalpies of isomers (calculated, gas phase, 298.15 K)**

C11H17F3N2O4S2 (±0.3 kcal/mol)

| isomer | relative enthalpy (kcal/mol) |
| --- | --- |
| CSc1nc([C@@H](OC(F)(F)F)[C@@H](O)C(C)C)[nH]c1S(C)(=O)=O | 0.0 |
| CSc1nc([C@@H](OC(F)(F)F)[C@H](O)C(C)C)[nH]c1S(C)(=O)=O | 0.0 |

C15H21F2NO5Si (±0.3 kcal/mol)

| isomer | relative enthalpy (kcal/mol) |
| --- | --- |
| CC[Si@@](c1cccc(C(=O)O)c1)([C@@H](/C=N/O)OC)[C@@H](OC)C(F)F | 2.9 |
| CC[Si@@](c1cccc(C(=O)O)c1)([C@H](/C=N/O)OC)[C@@H](OC)C(F)F | 1.9 |
| CC[Si@@](c1cccc(C(=O)O)c1)([C@H](/C=N/O)OC)[C@H](OC)C(F)F | 2.9 |
| CC[Si@@](c1cccc(C(=O)O)c1)([C@@H](/C=N\O)OC)[C@@H](OC)C(F)F | 0.0 |

C12H9F3O2S (±0.8 kcal/mol)

| isomer | relative enthalpy (kcal/mol) |
| --- | --- |
| CS(=O)(=O)c1ccc2cccc(C(F)(F)F)c2c1 | 0.0 |
| C[S@@](=O)c1ccc(-c2ccc(C(F)(F)F)cc2)o1 | 30.9 |
| CS(=O)(=O)c1cccc2ccc(C(F)(F)F)cc12 | 0.0 |

C7H8N2O3 (±0.2 kcal/mol)

| isomer | relative enthalpy (kcal/mol) |
| --- | --- |
| CC(=O)C/C=N\OC(=O)CC#N | 0.0 |
| CC(=O)C/C=N/OC(=O)CC#N | 0.8 |

C6H12ClNO2S (±0.2 kcal/mol)

| isomer | relative enthalpy (kcal/mol) |
| --- | --- |
| CS(=O)(=O)[C@@H]1CCC[C@@H](Cl)N1 | 0.0 |
| CS(=O)(=O)[C@@H]1CCC[C@H](Cl)N1 | 3.6 |

C8H10N2O2 (±0.2 kcal/mol)

| isomer | relative enthalpy (kcal/mol) |
| --- | --- |
| O/N=C/[C@@H]1CNCc2occc21 | 0.0 |
| O/N=C\[C@@H]1CNCc2occc21 | 0.4 |

C10H12O3 (±0.2 kcal/mol)

| isomer | relative enthalpy (kcal/mol) |
| --- | --- |
| COC/C(O)=C\Oc1ccccc1 | 1.2 |
| COC/C(O)=C/Oc1ccccc1 | 0.0 |

C5H10BrClOS (±0.19 kcal/mol)

| isomer | relative enthalpy (kcal/mol) |
| --- | --- |
| C[S@@](=O)[C@@H](Br)CCCCl | 0.0 |
| C[S@@](=O)[C@H](Br)CCCCl | 0.8 |